Enthalpies of homolysis (calculated, gas phase, 298.15 K, ±0.5 kcal/mol)

**CCc1cc(C(=O)O)no1**

{"bond": "C-H", "radicals_formed": "CCc1[c]c(C(=O)O)no1 + [H]", "enthalpy_of_homolysis_kcal_per_mol": 123.3}
{"bond": "C-C", "radicals_formed": "[CH2]C + O=C(O)c1c[c]on1", "enthalpy_of_homolysis_kcal_per_mol": 113.1}
{"bond": "O-H", "radicals_formed": "CCc1cc(C([O])=O)no1 + [H]", "enthalpy_of_homolysis_kcal_per_mol": 111.6}
{"bond": "C-O", "radicals_formed": "CCc1cc([C]=O)no1 + [OH]", "enthalpy_of_homolysis_kcal_per_mol": 109.7}
{"bond": "C-C", "radicals_formed": "CCc1c[c]no1 + O=[C]O", "enthalpy_of_homolysis_kcal_per_mol": 107.1}
{"bond": "C-H", "radicals_formed": "[CH2]Cc1cc(C(=O)O)no1 + [H]", "enthalpy_of_homolysis_kcal_per_mol": 102.6}
{"bond": "C-H", "radicals_formed": "C[CH]c1cc(C(=O)O)no1 + [H]", "enthalpy_of_homolysis_kcal_per_mol": 87.1}
{"bond": "C-C", "radicals_formed": "[CH3] + [CH2]c1cc(C(=O)O)no1", "enthalpy_of_homolysis_kcal_per_mol": 78.5}

**C=CCC(=N)N**

{"bond": "C-H", "radicals_formed": "[CH]=CCC(=N)N + [H]", "enthalpy_of_homolysis_kcal_per_mol": 111.4}
{"bond": "C-H", "radicals_formed": "C=[C]CC(=N)N + [H]", "enthalpy_of_homolysis_kcal_per_mol": 108.4}
{"bond": "N-H", "radicals_formed": "C=CCC([NH])=N + [H]", "enthalpy_of_homolysis_kcal_per_mol": 101.0}
{"bond": "C-N", "radicals_formed": "C=CC[C]=N + [NH2]", "enthalpy_of_homolysis_kcal_per_mol": 97.9}
{"bond": "N-H", "radicals_formed": "C=CCC(=[N])N + [H]", "enthalpy_of_homolysis_kcal_per_mol": 95.8}
{"bond": "C-C", "radicals_formed": "[CH]=C + [CH2]C(=N)N", "enthalpy_of_homolysis_kcal_per_mol": 94.2}
{"bond": "C-H", "radicals_formed": "C=C[CH]C(=N)N + [H]", "enthalpy_of_homolysis_kcal_per_mol": 84.3}
{"bond": "C-C", "radicals_formed": "[CH2]C=C + N=[C]N", "enthalpy_of_homolysis_kcal_per_mol": 75.6}

**CS(=O)(=O)c1ncnnc1S(=O)(=O)c1nccn1B(O)O**

{"bond": "B-O", "radicals_formed": "CS(=O)(=O)c1ncnnc1S(=O)(=O)c1nccn1[B]O + [OH]", "enthalpy_of_homolysis_kcal_per_mol": 151.5}
{"bond": "O-H", "radicals_formed": "CS(=O)(=O)c1ncnnc1S(=O)(=O)c1nccn1B([O])O + [H]", "enthalpy_of_homolysis_kcal_per_mol": 121.7}
{"bond": "C-H", "radicals_formed": "CS(=O)(=O)c1ncnnc1S(=O)(=O)c1nc[c]n1B(O)O + [H]", "enthalpy_of_homolysis_kcal_per_mol": 121.3}
{"bond": "B-N", "radicals_formed": "CS(=O)(=O)c1ncnnc1S(=O)(=O)C1=NC=C[N]1 + O[B]O", "enthalpy_of_homolysis_kcal_per_mol": 120.6}
{"bond": "C-H", "radicals_formed": "CS(=O)(=O)c1ncnnc1S(=O)(=O)c1n[c]cn1B(O)O + [H]", "enthalpy_of_homolysis_kcal_per_mol": 118.7}
{"bond": "C-H", "radicals_formed": "CS(=O)(=O)c1n[c]nnc1S(=O)(=O)c1nccn1B(O)O + [H]", "enthalpy_of_homolysis_kcal_per_mol": 111.8}
{"bond": "C-H", "radicals_formed": "[CH2]S(=O)(=O)c1ncnnc1S(=O)(=O)c1nccn1B(O)O + [H]", "enthalpy_of_homolysis_kcal_per_mol": 103.6}
{"bond": "C-S", "radicals_formed": "CS(=O)(=O)c1ncnnc1[S](=O)=O + OB(O)n1[c]ncc1", "enthalpy_of_homolysis_kcal_per_mol": 82.6}
{"bond": "C-S", "radicals_formed": "[CH3] + O=[S](=O)c1ncnnc1S(=O)(=O)c1nccn1B(O)O", "enthalpy_of_homolysis_kcal_per_mol": 72.0}
{"bond": "C-S", "radicals_formed": "CS(=O)(=O)c1[c]nncn1 + O=[S](=O)c1nccn1B(O)O", "enthalpy_of_homolysis_kcal_per_mol": 69.7}
{"bond": "C-S", "radicals_formed": "C[S](=O)=O + O=S(=O)(c1[c]ncnn1)c1nccn1B(O)O", "enthalpy_of_homolysis_kcal_per_mol": 65.0}

**N#Cc1cccc(OCCl)c1**

{"bond": "C-C", "radicals_formed": "[C]#N + ClCOc1c[c]ccc1", "enthalpy_of_homolysis_kcal_per_mol": 133.1}
{"bond": "C-H", "radicals_formed": "N#Cc1[c]ccc(OCCl)c1 + [H]", "enthalpy_of_homolysis_kcal_per_mol": 115.5}
{"bond": "C-H", "radicals_formed": "N#Cc1[c]c(OCCl)ccc1 + [H]", "enthalpy_of_homolysis_kcal_per_mol": 114.8}
{"bond": "C-H", "radicals_formed": "N#Cc1c[c]cc(OCCl)c1 + [H]", "enthalpy_of_homolysis_kcal_per_mol": 113.6}
{"bond": "C-H", "radicals_formed": "N#Cc1cc[c]c(OCCl)c1 + [H]", "enthalpy_of_homolysis_kcal_per_mol": 113.4}
{"bond": "C-O", "radicals_formed": "N#Cc1c[c]ccc1 + [O]CCl", "enthalpy_of_homolysis_kcal_per_mol": 100.0}
{"bond": "C-H", "radicals_formed": "N#Cc1cccc(O[CH]Cl)c1 + [H]", "enthalpy_of_homolysis_kcal_per_mol": 97.0}
{"bond": "C-Cl", "radicals_formed": "[CH2]Oc1cccc(C#N)c1 + [Cl]", "enthalpy_of_homolysis_kcal_per_mol": 82.4}
{"bond": "C-O", "radicals_formed": "N#Cc1cccc([O])c1 + [CH2]Cl", "enthalpy_of_homolysis_kcal_per_mol": 67.6}

**C=CC=NC#CC**

{"bond": "C-C", "radicals_formed": "[C]#CN=CC=C + [CH3]", "enthalpy_of_homolysis_kcal_per_mol": 113.2}
{"bond": "C-H", "radicals_formed": "[CH]=CC=NC#CC + [H]", "enthalpy_of_homolysis_kcal_per_mol": 112.0}
{"bond": "C-N", "radicals_formed": "C=CC=[N] + [C]#CC", "enthalpy_of_homolysis_kcal_per_mol": 109.5}
{"bond": "C-C", "radicals_formed": "[CH]=C + [CH]=NC#CC", "enthalpy_of_homolysis_kcal_per_mol": 107.5}
{"bond": "C-H", "radicals_formed": "C=C[C]=NC#CC + [H]", "enthalpy_of_homolysis_kcal_per_mol": 100.4}
{"bond": "C-H", "radicals_formed": "C=[C]C=NC#CC + [H]", "enthalpy_of_homolysis_kcal_per_mol": 100.3}
{"bond": "C-H", "radicals_formed": "[CH2]C#CN=CC=C + [H]", "enthalpy_of_homolysis_kcal_per_mol": 85.5}

**CCCCCCOS(C)(=O)=O**

{"bond": "C-H", "radicals_formed": "[CH2]S(=O)(=O)OCCCCCC + [H]", "enthalpy_of_homolysis_kcal_per_mol": 104.9}
{"bond": "C-H", "radicals_formed": "[CH2]CCCCCOS(C)(=O)=O + [H]", "enthalpy_of_homolysis_kcal_per_mol": 101.6}
{"bond": "C-H", "radicals_formed": "CCCCC[CH]OS(C)(=O)=O + [H]", "enthalpy_of_homolysis_kcal_per_mol": 99.7}
{"bond": "C-H", "radicals_formed": "CCCC[CH]COS(C)(=O)=O + [H]", "enthalpy_of_homolysis_kcal_per_mol": 99.5}
{"bond": "C-H", "radicals_formed": "CCC[CH]CCOS(C)(=O)=O + [H]", "enthalpy_of_homolysis_kcal_per_mol": 99.1}
{"bond": "C-H", "radicals_formed": "CC[CH]CCCOS(C)(=O)=O + [H]", "enthalpy_of_homolysis_kcal_per_mol": 99.0}
{"bond": "C-H", "radicals_formed": "C[CH]CCCCOS(C)(=O)=O + [H]", "enthalpy_of_homolysis_kcal_per_mol": 98.4}
{"bond": "C-C", "radicals_formed": "[CH2]CCCC + [CH2]OS(C)(=O)=O", "enthalpy_of_homolysis_kcal_per_mol": 90.8}
{"bond": "C-C", "radicals_formed": "[CH2]CCC + [CH2]COS(C)(=O)=O", "enthalpy_of_homolysis_kcal_per_mol": 90.4}
{"bond": "C-C", "radicals_formed": "[CH3] + [CH2]CCCCOS(C)(=O)=O", "enthalpy_of_homolysis_kcal_per_mol": 89.3}
{"bond": "C-C", "radicals_formed": "[CH2]CC + [CH2]CCOS(C)(=O)=O", "enthalpy_of_homolysis_kcal_per_mol": 89.2}
{"bond": "C-C", "radicals_formed": "[CH2]C + [CH2]CCCOS(C)(=O)=O", "enthalpy_of_homolysis_kcal_per_mol": 88.8}
{"bond": "C-O", "radicals_formed": "[CH2]CCCCC + CS([O])(=O)=O", "enthalpy_of_homolysis_kcal_per_mol": 88.6}
{"bond": "O-S", "radicals_formed": "CCCCCC[O] + C[S](=O)=O", "enthalpy_of_homolysis_kcal_per_mol": 81.5}
{"bond": "C-S", "radicals_formed": "CCCCCCO[S](=O)=O + [CH3]", "enthalpy_of_homolysis_kcal_per_mol": 78.5}

**CN1CCC2NCCCC21**

{"bond": "C-H", "radicals_formed": "CN1CCC2NC[CH]CC21 + [H]", "enthalpy_of_homolysis_kcal_per_mol": 99.8}
{"bond": "C-H", "radicals_formed": "CN1C[CH]C2NCCCC21 + [H]", "enthalpy_of_homolysis_kcal_per_mol": 98.6}
{"bond": "C-H", "radicals_formed": "CN1CCC2NCC[CH]C21 + [H]", "enthalpy_of_homolysis_kcal_per_mol": 98.0}
{"bond": "N-H", "radicals_formed": "CN1CCC2[N]CCCC21 + [H]", "enthalpy_of_homolysis_kcal_per_mol": 95.5}
{"bond": "C-H", "radicals_formed": "CN1CCC2N[CH]CCC21 + [H]", "enthalpy_of_homolysis_kcal_per_mol": 93.1}
{"bond": "C-H", "radicals_formed": "CN1CCC2NCCC[C]21 + [H]", "enthalpy_of_homolysis_kcal_per_mol": 92.1}
{"bond": "C-H", "radicals_formed": "[CH2]N1CCC2NCCCC21 + [H]", "enthalpy_of_homolysis_kcal_per_mol": 92.1}
{"bond": "C-H", "radicals_formed": "CN1CC[C]2NCCCC21 + [H]", "enthalpy_of_homolysis_kcal_per_mol": 91.9}
{"bond": "C-H", "radicals_formed": "CN1[CH]CC2NCCCC21 + [H]", "enthalpy_of_homolysis_kcal_per_mol": 90.7}
{"bond": "C-N", "radicals_formed": "[CH3] + C1CNC2CC[N]C2C1", "enthalpy_of_homolysis_kcal_per_mol": 76.9}

**N#Cc1ccc(C2NC2Br)cc1**

{"bond": "C-C", "radicals_formed": "[C]#N + BrC1NC1c1cc[c]cc1", "enthalpy_of_homolysis_kcal_per_mol": 134.0}
{"bond": "C-H", "radicals_formed": "N#Cc1[c]cc(C2NC2Br)cc1 + [H]", "enthalpy_of_homolysis_kcal_per_mol": 114.4}
{"bond": "C-H", "radicals_formed": "N#Cc1c[c]c(C2NC2Br)cc1 + [H]", "enthalpy_of_homolysis_kcal_per_mol": 113.6}
{"bond": "C-C", "radicals_formed": "N#Cc1cc[c]cc1 + BrC1[CH]N1", "enthalpy_of_homolysis_kcal_per_mol": 111.7}
{"bond": "C-H", "radicals_formed": "N#Cc1ccc(C2N[C]2Br)cc1 + [H]", "enthalpy_of_homolysis_kcal_per_mol": 102.8}
{"bond": "N-H", "radicals_formed": "N#Cc1ccc(C2[N]C2Br)cc1 + [H]", "enthalpy_of_homolysis_kcal_per_mol": 97.6}
{"bond": "C-H", "radicals_formed": "N#Cc1ccc([C]2NC2Br)cc1 + [H]", "enthalpy_of_homolysis_kcal_per_mol": 95.6}
{"bond": "C-Br", "radicals_formed": "N#Cc1ccc(C2[CH]N2)cc1 + [Br]", "enthalpy_of_homolysis_kcal_per_mol": 75.4}